# Reaction energies (calculated, gas phase, 298.15 K, machine-learned potential, ±3 kJ/mol)

reaction: reaction enthalpy (kJ/mol)
CCC(Cc1cccs1)(OC)OC + ClCl ⇌ COC(CCCl)(Cc1cccs1)OC + Cl: -106.4
CCC(Cc1cccs1)(OC)OC + ClCl ⇌ CCC(Cc1cccs1)(OC)OCCl + Cl: -123.2
CCC(Cc1cccs1)(OC)OC + ClCl ⇌ CCC(Cc1ccc(Cl)s1)(OC)OC + Cl: -106.3
CCC(Cc1cccs1)(OC)OC + O[N+](=O)[O-] ⇌ CCC(Cc1cc([N+](=O)[O-])cs1)(OC)OC + O: -123.9
CCCC(Br)(OC)OC + ClCl ⇌ COC(Br)(CCCCl)OC + Cl: -123.5
CCCC(Br)(OC)OC + Cl ⇌ CCCC(Cl)(OC)OC + Br: 6.0
CCCC(Br)(OC)OC + C ⇌ CCC + COC(C)(Br)OC: 11.2
CCCC(Br)(OC)OC ⇌ CCC=C(OC)OC + Br: 87.3
CCCC(OC)(OC)c1ccc(OC)cc1 + C ⇌ CCC + COc1ccc(C(C)(OC)OC)cc1: 13.3
CCCC(OC)(OC)c1ccc(OC)cc1 + C ⇌ CCCC(OC)OC + COc1ccc(C)cc1: 28.3
CCCC(OC)(OC)c1ccc(OC)cc1 + ClCl ⇌ CCCC(OC)(OC)c1ccc(OC)c(Cl)c1 + Cl: -117.0
CCCC(OC)(OC)c1ccc(OC)cc1 + ClCl ⇌ CCC(Cl)C(OC)(OC)c1ccc(OC)cc1 + Cl: -121.3
CCCC(OC)OC + C ⇌ CC + CCC(OC)OC: 10.9
CCCC(OC)OC + ClCl ⇌ COC(CCCCl)OC + Cl: -121.9
CCCC(OC)OC + ClCl ⇌ CCCC(OC)OCCl + Cl: -131.9